Bond lengths and angles of c1ccc(OCO[SiH2]c2ccncc2)cc1, computed (gas phase, atoms numbered as in the SMILES, hydrogens last)

{"bond": "C1:C2", "length_angstrom": 1.387}
{"bond": "C2:C3", "length_angstrom": 1.394}
{"bond": "C3:C4", "length_angstrom": 1.391}
{"bond": "C4-O5", "length_angstrom": 1.374}
{"bond": "O5-C6", "length_angstrom": 1.402}
{"bond": "C6-O7", "length_angstrom": 1.399}
{"bond": "O7-Si8", "length_angstrom": 1.650}
{"bond": "Si8-C9", "length_angstrom": 1.861}
{"bond": "C9:C10", "length_angstrom": 1.397}
{"bond": "C10:C11", "length_angstrom": 1.389}
{"bond": "C11:N12", "length_angstrom": 1.336}
{"bond": "N12:C13", "length_angstrom": 1.335}
{"bond": "C13:C14", "length_angstrom": 1.391}
{"bond": "C4:C15", "length_angstrom": 1.392}
{"bond": "C15:C16", "length_angstrom": 1.386}
{"bond": "C16:C1", "length_angstrom": 1.393}
{"bond": "C14:C9", "length_angstrom": 1.396}

{"angle": "C2-C1-C16", "value_degrees": 119.3}
{"angle": "C1-C2-C3", "value_degrees": 120.9}
{"angle": "C2-C3-C4", "value_degrees": 119.0}
{"angle": "C3-C4-O5", "value_degrees": 124.2}
{"angle": "C3-C4-C15", "value_degrees": 120.5}
{"angle": "O5-C4-C15", "value_degrees": 115.2}
{"angle": "C4-O5-C6", "value_degrees": 117.7}
{"angle": "O5-C6-O7", "value_degrees": 112.6}
{"angle": "C6-O7-Si8", "value_degrees": 122.3}
{"angle": "O7-Si8-C9", "value_degrees": 112.5}
{"angle": "Si8-C9-C10", "value_degrees": 122.0}
{"angle": "Si8-C9-C14", "value_degrees": 121.3}
{"angle": "C10-C9-C14", "value_degrees": 116.6}
{"angle": "C9-C10-C11", "value_degrees": 119.6}